## Calculated reaction thermochemistry (isolated molecules, 298.15 K, machine-learned potential, ±3 kJ/mol)

reaction: type | ΔH (kJ/mol) | Gibbs energy of reaction (kJ/mol)
C=C(C=O)c1nnno1 + C=CC=C = O=CC1(c2nnno2)CC=CCC1: Diels-Alder reaction with 1,3-butadiene | -160 | -98
C=C(C=O)c1nnno1 + Cl = O=CC(CCl)c1nnno1: addition of hydrogen chloride to the C=C bond | -38 | 5